## Computed conformers (gas phase, atoms numbered as in the SMILES, hydrogens last, from a machine-learned potential, ±0.004 eV)

### C=C/C=C(/C=O)C(=O)CCl

conformer	shape	energy above the lowest (eV)
1	C1-C2-C3-C4 -178°; C3-C4-C5-O6 176°; C3-C4-C7-O8 -39°; C4-C7-C9-Cl10 -53°	0.000
2	C1-C2-C3-C4 180°; C3-C4-C5-O6 -179°; C3-C4-C7-O8 -28°; C4-C7-C9-Cl10 -167°	0.055
3	C1-C2-C3-C4 179°; C3-C4-C5-O6 -1°; C3-C4-C7-O8 26°; C4-C7-C9-Cl10 52°	0.121
4	C1-C2-C3-C4 -177°; C3-C4-C5-O6 -4°; C3-C4-C7-O8 -155°; C4-C7-C9-Cl10 -105°	0.184

### C=C/C=C(\C=O)C(=O)CCl

conformer	shape	energy above the lowest (eV)
1	C1-C2-C3-C4 -180°; C3-C4-C5-O6 -167°; C3-C4-C7-O8 26°; C4-C7-C9-Cl10 55°	0.000
2	C1-C2-C3-C4 179°; C3-C4-C5-O6 8°; C3-C4-C7-O8 -170°; C4-C7-C9-Cl10 66°	0.019
3	C1-C2-C3-C4 179°; C3-C4-C5-O6 179°; C3-C4-C7-O8 -10°; C4-C7-C9-Cl10 -173°	0.037
4	C1-C2-C3-C4 -180°; C3-C4-C5-O6 7°; C3-C4-C7-O8 15°; C4-C7-C9-Cl10 55°	0.056
5	C1-C2-C3-C4 180°; C3-C4-C5-O6 1°; C3-C4-C7-O8 -178°; C4-C7-C9-Cl10 179°	0.073

### O=C(N[C@@H]1CC[C@@H]2CC[C@@H]21)[C@H]1CCN[C@@H]2CC[C@H]12

conformer	shape	energy above the lowest (eV)
1	O1-C2-N3-C4 5°; C2-N3-C4-C5 -174°; O1-C2-C11-C12 -78°	0.000
2	O1-C2-N3-C4 -1°; C2-N3-C4-C5 -160°; O1-C2-C11-C12 -49°	0.002
3	O1-C2-N3-C4 -5°; C2-N3-C4-C5 -78°; O1-C2-C11-C12 8°	0.015
4	O1-C2-N3-C4 4°; C2-N3-C4-C5 -167°; O1-C2-C11-C12 129°; hydrogen bond N3-H···N14 2.05 Å	0.033
5	O1-C2-N3-C4 -1°; C2-N3-C4-C5 -83°; O1-C2-C11-C12 122°; hydrogen bond N3-H···N14 2.01 Å	0.053

### O=C(N[C@@H]1CC[C@@H]2CC[C@H]21)[C@H]1CCN[C@H]2CC[C@H]21

conformer	shape	energy above the lowest (eV)
1	O1-C2-N3-C4 -3°; C2-N3-C4-C5 -73°; O1-C2-C11-C12 -36°	0.000
2	O1-C2-N3-C4 -5°; C2-N3-C4-C5 -72°; O1-C2-C11-C12 -37°	0.006
3	O1-C2-N3-C4 5°; C2-N3-C4-C5 -179°; O1-C2-C11-C12 163°; C2 on C11 equatorial; C16 on C15 axial; C17 on C18 axial	0.009

### N#CN1C[C@@H](C(=O)O)CC1=O

conformer	shape	energy above the lowest (eV)
1	C4-C5-C6-O7 9°; C5-C6-O8-H15 -179°	0.000
2	C4-C5-C6-O7 113°; C5-C6-O8-H15 179°	0.002
3	C4-C5-C6-O7 -6°; C5-C6-O8-H15 179°	0.011
4	C4-C5-C6-O7 115°; C5-C6-O8-H15 180°	0.015
5	C4-C5-C6-O7 -74°; C5-C6-O8-H15 -177°	0.062

### COC[C@@H](CC=O)CB(O)O

conformer	shape	energy above the lowest (eV)
1	C1-O2-C3-C4 82°; O2-C3-C4-C5 52°; C3-C4-C5-C6 -83°; C4-C5-C6-O7 -47°; C3-C4-C8-B9 169°	0.000
2	C1-O2-C3-C4 -170°; O2-C3-C4-C5 62°; C3-C4-C5-C6 -63°; C4-C5-C6-O7 138°; C3-C4-C8-B9 170°	0.010
3	C1-O2-C3-C4 80°; O2-C3-C4-C5 52°; C3-C4-C5-C6 -68°; C4-C5-C6-O7 -58°; C3-C4-C8-B9 171°	0.049